Deprotonation enthalpies of OCCC1NC1CO, calculated (gas phase, 298.15 K, ±1.9 kJ/mol)

ion formed: atom | deprotonation enthalpy (kJ/mol)
- [O-]CC1NC1CCO: O | 1486.7
- [O-]CCC1NC1CO: O | 1492.1
- OCCC1[N-]C1CO: N | 1513.3